**Enthalpies of isomers (calculated, isolated molecules, 298.15 K)**

C5H7ClO2 (±0.8 kJ/mol):

isomer	enthalpy above the lowest of these (kJ/mol)
O=C(/C=C/CCl)CO	0.0
O=C(/C=C\CCl)CO	6.3

C8H15NS (±0.8 kJ/mol):

isomer	enthalpy above the lowest of these (kJ/mol)
C1C[C@@H]2CCS[C@H]2CCN1	0.0
C1C[C@@H]2CCS[C@@H]2CCN1	0.7

C7H11NO3 (±0.9 kJ/mol):

isomer	enthalpy above the lowest of these (kJ/mol)
C=C[C@@H](O)N/C=C\CC(=O)O	0.0
C=C[C@@H](O)N/C=C/CC(=O)O	8.3

C3H4ClNO2 (±0.7 kJ/mol):

isomer	enthalpy above the lowest of these (kJ/mol)
O=C(O)[C@@H]1N[C@H]1Cl	0.0
O=C(O)[C@@H]1N[C@@H]1Cl	7.2

C8H15N3O (±2 kJ/mol):

isomer	enthalpy above the lowest of these (kJ/mol)
CC(C)[C@@H](N)C(=O)NCCC#N	0.0
NC(=O)[C@@H]1CNC[C@H]2NCC[C@H]21	15.6
CO[C@@H](C(C)C)n1ncnc1C	78.0
CC(=O)[C@@H]1C[C@@H]2NC[C@H](N)[C@@H]2N1	80.8
CC(C)CCCc1n[nH]nc1O	107.0
CC(C)(CCCO)c1cn[nH]n1	118.4
CN(CCO)CCc1ccn[nH]1	142.5
C[C@@H](CC(C)(C)C)c1nnno1	201.4

C7H7F3O (±0.9 kJ/mol):

isomer	enthalpy above the lowest of these (kJ/mol)
CC#C/C=C/OCC(F)(F)F	0.0
CC#C/C=C\OCC(F)(F)F	3.4

C11H19NO3 (±1 kJ/mol):

isomer	enthalpy above the lowest of these (kJ/mol)
CN(C)[C@@H]1C[C@H]2CCC[C@@H](C(=O)O)[C@H]2O1	0.0
CN(C)[C@@H]1C[C@@H]2CCC[C@@H](C(=O)O)[C@@H]2O1	3.0
CN(C)[C@@H]1C[C@@H]2CCC[C@H](C(=O)O)[C@H]2O1	3.8
CN(C)[C@@H]1C[C@@H]2CCC[C@@H](C(=O)O)[C@H]2O1	7.6

C10H11FO (±0.9 kJ/mol):

isomer	enthalpy above the lowest of these (kJ/mol)
FC[C@@H]1C[C@H]1Oc1ccccc1	0.0
FC[C@@H]1C[C@@H]1Oc1ccccc1	4.0